Bond strengths, calculated (gas phase, 298.15 K, machine-learned potential, ±0.019 eV):

C=C(C)CC(CO)CCO

bond	radicals formed	bond dissociation enthalpy (eV)
C-C	[CH2]C(=C)C + OC[CH]CCO	3.260
C-C	C=C(C)C[CH]CCO + [CH2]O	3.753
C-H	C=C(C)[CH]C(CO)CCO + [H] (hydrogen atom)	3.800
C-C	[CH2]C(CO)CC(=C)C + [CH2]O	3.831
C-H	[CH2]C(=C)CC(CO)CCO + [H] (hydrogen atom)	3.863
C-C	C=C(C)C[CH]CO + [CH2]CO	3.924
C-H	C=C(C)CC(CO)C[CH]O + [H] (hydrogen atom)	4.032
C-H	C=C(C)C[C](CO)CCO + [H] (hydrogen atom)	4.137
C-H	C=C(C)CC([CH]O)CCO + [H] (hydrogen atom)	4.141
C-O	[CH2]CC(CO)CC(=C)C + [OH] (hydroxyl radical)	4.146
C-O	[CH2]C(CCO)CC(=C)C + [OH] (hydroxyl radical)	4.203
C-C	C=[C]C + [CH2]C(CO)CCO	4.286
C-H	C=C(C)CC([CH]CO)CO + [H] (hydrogen atom)	4.314
C-C	C=[C]CC(CO)CCO + [CH3] (methyl radical)	4.318
O-H	C=C(C)CC(C[O])CCO + [H] (hydrogen atom)	4.552
O-H	C=C(C)CC(CO)CC[O] + [H] (hydrogen atom)	4.611
C-H	[CH]=C(C)CC(CO)CCO + [H] (hydrogen atom)	4.869

C=C(C)CCCO

bond	radicals formed	bond dissociation enthalpy (eV)
C-C	[CH2]C(=C)C + [CH2]CO	3.343
C-H	C=C(C)[CH]CCO + [H] (hydrogen atom)	3.752
C-C	[CH2]CC(=C)C + [CH2]O	3.786
C-H	[CH2]C(=C)CCCO + [H] (hydrogen atom)	3.859
C-H	C=C(C)CC[CH]O + [H] (hydrogen atom)	4.114
C-O	[CH2]CCC(=C)C + [OH] (hydroxyl radical)	4.114
C-C	C=[C]C + [CH2]CCO	4.301
C-C	C=[C]CCCO + [CH3] (methyl radical)	4.322
C-H	C=C(C)C[CH]CO + [H] (hydrogen atom)	4.336
O-H	C=C(C)CCC[O] + [H] (hydrogen atom)	4.594
C-H	[CH]=C(C)CCCO + [H] (hydrogen atom)	4.861

C=CC(C)CO

bond	radicals formed	bond dissociation enthalpy (eV)
C-C	C=C[CH]C + [CH2]O	3.126
C-C	C=C[CH]CO + [CH3] (methyl radical)	3.348
C-H	C=C[C](C)CO + [H] (hydrogen atom)	3.670
C-H	C=CC(C)[CH]O + [H] (hydrogen atom)	4.114
C-O	[CH2]C(C)C=C + [OH] (hydroxyl radical)	4.156
C-C	[CH]=C (vinyl radical) + C[CH]CO	4.360
C-H	[CH2]C(C=C)CO + [H] (hydrogen atom)	4.427
O-H	C=CC(C)C[O] + [H] (hydrogen atom)	4.596
C-H	C=[C]C(C)CO + [H] (hydrogen atom)	4.682
C-H	[CH]=CC(C)CO + [H] (hydrogen atom)	4.830

C=CC(CC)CO

bond	radicals formed	bond dissociation enthalpy (eV)
C-C	C=C[CH]CC + [CH2]O	3.169
C-C	C=C[CH]CO + [CH2]C (ethyl radical)	3.305
C-H	C=C[C](CC)CO + [H] (hydrogen atom)	3.712
C-C	[CH2]C(C=C)CO + [CH3] (methyl radical)	3.904
C-H	C=CC([CH]O)CC + [H] (hydrogen atom)	4.112
C-O	[CH2]C(C=C)CC + [OH] (hydroxyl radical)	4.148
C-H	C=CC([CH]C)CO + [H] (hydrogen atom)	4.304
C-C	[CH]=C (vinyl radical) + CC[CH]CO	4.381
C-H	[CH2]CC(C=C)CO + [H] (hydrogen atom)	4.397
O-H	C=CC(CC)C[O] + [H] (hydrogen atom)	4.586
C-H	C=[C]C(CC)CO + [H] (hydrogen atom)	4.675
C-H	[CH]=CC(CC)CO + [H] (hydrogen atom)	4.829